**Bonds broken and formed (calculated, gas phase, 298.15 K, bond dissociation enthalpies in kJ/mol, machine-learned potential, ±3 kJ/mol)**

Cc1ccc(C(=Cc2cccs2)C2CC2)cc1 + hydrogen chloride, Cl -> Cc1ccc(Cl)cc1 + C(=CC1CC1)c1cccs1; broken C-C in Cc1ccc(C(=Cc2cccs2)C2CC2)cc1 465.3, Cl-H in hydrogen chloride, Cl 431.1; formed C-Cl in Cc1ccc(Cl)cc1 406.8, C-H in C(=CC1CC1)c1cccs1 447.5; ΔH 896.4 - 854.3 = 42.1 kJ/mol

Cc1ccc(C=C(CCO)C2CC2)cc1 + methane, C -> Cc1ccc(C)cc1 + C=C(CCO)C1CC1; broken C-C in Cc1ccc(C=C(CCO)C2CC2)cc1 485.6, C-H in methane, C 438.0; formed C-C in Cc1ccc(C)cc1 431.9, C-H in C=C(CCO)C1CC1 469.8; ΔH 923.6 - 901.7 = 21.9 kJ/mol

Fc1ccc(C=C(C2CCC2)C2CC2)cc1 + chloromethane, CCl -> methane, C + Fc1ccc(C=C(C2CC2)C2CC(Cl)C2)cc1; broken H-C in Fc1ccc(C=C(C2CCC2)C2CC2)cc1 424.2, C-Cl in chloromethane, CCl 349.7; formed H-C in methane, C 438.0, C-Cl in Fc1ccc(C=C(C2CC2)C2CC(Cl)C2)cc1 369.5; ΔH 773.9 - 807.5 = -33.6 kJ/mol

N#CC=C(c1ccc(Cl)cc1)C1CC1 + chlorine, ClCl -> N#CC=C(c1ccc(Cl)cc1)C1CC1Cl + hydrogen chloride, Cl; broken C-H in N#CC=C(c1ccc(Cl)cc1)C1CC1 456.4, Cl-Cl in chlorine, ClCl 242.0; formed C-Cl in N#CC=C(c1ccc(Cl)cc1)C1CC1Cl 385.6, H-Cl in hydrogen chloride, Cl 431.1; ΔH 698.4 - 816.7 = -118.3 kJ/mol